Electron affinities of radicals (calculated, gas phase, 298.15 K, from a machine-learned potential, ±2 kJ/mol):

radical: anion; electron affinity (kJ/mol)
CCC1C[C](C)C(=O)O1: CCC1C[C-](C)C(=O)O1; 149.2
CCC1C[C](C2CC2)C(=O)O1: CCC1C[C-](C2CC2)C(=O)O1; 149.3
CCC1C[C](C=O)C(=O)O1: CCC1C[C-](C=O)C(=O)O1; 278.1
CCC1C[C](CN)C(=O)O1: CCC1C[C-](CN)C(=O)O1; 172.4
CCC1CC(C[NH])C(=O)O1: CCC1CC(C[NH-])C(=O)O1; 125.2
CCC1C[C](CO)C(=O)O1: CCC1C[C-](CO)C(=O)O1; 188.8
CCC1CC(C[O])C(=O)O1: CCC1CC(C[O-])C(=O)O1; 234.8
CC[C]1CC(CO)OC1=O: CC[C-]1CC(CO)OC1=O; 176.8
CCC1CC(C[O])OC1=O: CCC1CC(C[O-])OC1=O; 244.3
CCC1C[C](Cc2ccccc2)C(=O)O1: CCC1C[C-](Cc2ccccc2)C(=O)O1; 174.3
CC[C]1CC(Cc2ccccc2)OC1=O: CC[C-]1CC(Cc2ccccc2)OC1=O; 158.0